Geometry and vibrations of C#C[SiH2]OC[C@H]1CO1, C5H8O2Si, computed (isolated molecules, Å, at the energy minimum)

16
C#C[SiH2]OC[C@H]1CO1 C5H8O2Si
C -2.9936 1.0630 -0.2534
H 2.3184 -1.0381 0.0253
H 0.0270 0.7098 1.1021
H 0.0665 -1.4758 2.1397
H 1.3040 -2.7214 1.5963
O 0.8858 1.2068 -0.7118
C 0.7683 -1.8062 1.3840
C 1.3588 -0.8215 0.4808
H -3.9207 1.1054 0.2656
O 0.3026 -1.6810 0.0385
Si -0.3514 0.9467 -1.7524
H -0.2555 -0.3472 -2.4418
C 0.9804 0.6223 0.5743
H -0.2907 2.0489 -2.7199
H 1.7405 1.1764 1.1248
C -1.9403 1.0119 -0.8521

Harmonic vibrations (cm^-1): 36, 65, 92, 126, 224, 232, 253, 388, 404, 512, 628, 676, 687, 705, 748, 781, 799, 876, 916, 950, 989, 997, 1101, 1137, 1163, 1167, 1198, 1283, 1309, 1380, 1467, 1503, 1534, 2090, 2284, 2293, 3032, 3095, 3116, 3149, 3212, 3445
Zero-point energy: 311.3 kJ/mol
Entropy at 298.15 K (vibrations below 60 cm^-1 counted as 60): 401.6 J/(mol K)
Rotational constants (GHz): 2.589, 1.197, 0.988